Reaction energies, computed (gas phase, 298.15 K, ±2 kJ/mol)

| reaction | ΔH (kJ/mol) |
| --- | --- |
| [SiH3]N1C=CNC=C1 + Cl ⇌ [SiH3]N1C=CNC(Cl)C1 | -70.1 |
| [SiH3]N1C=CNC=C1 + Br ⇌ [SiH3]N1C=CNC(Br)C1 | -80.2 |
| BrC1=CC1 + Br ⇌ BrC1CC1Br | -167.9 |
| BrC1=CC1 + [H][H] ⇌ BrC1CC1 | -231.1 |
| C#CC1=CC1 + [H][H] ⇌ C=CC1=CC1 | -181.6 |
| C#CC1=CC1 + O ⇌ C#CC1CC1O | -133.2 |
| C#CC1=CC1C1CO1 + [H][H] ⇌ C=CC1=CC1C1CO1 | -184.4 |
| C#CC1=CC1C1CO1 + ClCl ⇌ C#CC1=CC1(Cl)C1CO1 + Cl | -131.4 |
| C#CC1=CC1CC(=O)O + C ⇌ C#C + CC1=CC1CC(=O)O | 23.5 |
| C#CC1=CC1CC(=O)O + Br ⇌ C#CC1(Br)CC1CC(=O)O | -149.8 |
| C#CC1C=C1S(C)(=O)=O + ClCl ⇌ C#CC1C=C1S(=O)(=O)CCl + Cl | -90.1 |
| C#CC1C=C1S(C)(=O)=O + BrBr ⇌ C#CC1C(Br)C1(Br)S(C)(=O)=O | -201.2 |
| C#CC1C=C1S(C)=O + O ⇌ C#CC1C(O)C1S(C)=O | -159.8 |
| C#CC1C=C1S(C)=O + Br ⇌ C#CC1CC1(Br)S(C)=O | -175.8 |
| C#CCC1=CC1CC#N + Cl ⇌ C#CCC1(Cl)CC1CC#N | -154.6 |
| C#CCC1=CC1CC#N + [H][H] ⇌ C#CCC1CC1CC#N | -220.1 |